## Computed proton affinities (gas phase, 298.15 K, machine-learned potential, ±0.6 kcal/mol)

### C=CCC(=O)OCSC

| ion formed | atom | proton affinity (kcal/mol) |
| --- | --- | --- |
| C=CCC(=[OH+])OCSC | O | 203.9 |
| C=CCC(=O)OC[SH+]C | S | 194.2 |
| C=CCC(=O)[OH+]CSC | O | 182.7 |

### CCCC(N)CC(C)(C)C

| ion formed | atom | proton affinity (kcal/mol) |
| --- | --- | --- |
| CCCC([NH3+])CC(C)(C)C | N | 227.3 |

### CC(=O)c1cccc(S(=O)(=O)NCS)c1

| ion formed | atom | proton affinity (kcal/mol) |
| --- | --- | --- |
| CC(=[OH+])c1cccc(S(=O)(=O)NCS)c1 | O | 202.4 |
| CC(=O)c1cccc(S(=O)(=O)NC[SH2+])c1 | S | 193.7 |
| CC(=O)c1cccc(S(=O)(=[OH+])NCS)c1 | O | 193.1 |

### OB(O)OC(c1ccccn1)c1nnn[nH]1

| ion formed | atom | proton affinity (kcal/mol) |
| --- | --- | --- |
| OB(O)OC(c1nnn[nH]1)c1cccc[nH+]1 | N | 216.3 |
| OB(O)[OH+]C(c1ccccn1)c1nnn[nH]1 | O | 190.6 |

### FC(F)(F)c1cccc(Cc2ccccc2)n1

| ion formed | atom | proton affinity (kcal/mol) |
| --- | --- | --- |
| FC(F)(F)c1cccc(Cc2ccccc2)[nH+]1 | N | 222.2 |

### C=C(C)COC(C)=N

| ion formed | atom | proton affinity (kcal/mol) |
| --- | --- | --- |
| C=C(C)COC(C)=[NH2+] | N | 227.9 |
| C=C(C)C[OH+]C(C)=N | O | 188.2 |

### C#Cc1c[nH]c2cc(C#N)ccc12

| ion formed | atom | proton affinity (kcal/mol) |
| --- | --- | --- |
| C#Cc1c[nH]c2cc(C#[NH+])ccc12 | N | 200.7 |

### CC(C)c1nc(Nc2nnoc2Cl)cc2ccnnc12

| ion formed | atom | proton affinity (kcal/mol) |
| --- | --- | --- |
| CC(C)c1nc(Nc2nnoc2Cl)cc2cc[nH+]nc12 | N | 229.9 |
| CC(C)c1nc(Nc2nnoc2Cl)cc2ccn[nH+]c12 | N | 224.3 |
| CC(C)c1[nH+]c(Nc2nnoc2Cl)cc2ccnnc12 | N | 223.6 |
| CC(C)c1nc(Nc2[nH+]noc2Cl)cc2ccnnc12 | N | 207.7 |
| CC(C)c1nc([NH2+]c2nnoc2Cl)cc2ccnnc12 | N | 196.2 |
| CC(C)c1nc(Nc2n[nH+]oc2Cl)cc2ccnnc12 | N | 191.3 |